Proton affinities of CC(OS(C)(=O)=O)C(C)(C)C (calculated, gas phase, 298.15 K, machine-learned potential, ±2 kJ/mol):

| ion formed | atom | proton affinity (kJ/mol) |
| --- | --- | --- |
| CC(OS(C)(=O)=[OH+])C(C)(C)C | O | 819 |
| CC([OH+]S(C)(=O)=O)C(C)(C)C | O | 765 |